Computed enthalpies of isomers of C6H12O2 (gas phase, 298.15 K, machine-learned potential, ±0.8 kJ/mol)

isomer	ΔH relative to the lowest isomer listed (kJ/mol)
OCC[C@H]1C[C@H](O)C1	5
OCC[C@H]1C[C@@H](O)C1	0